# Isomers (calculated, isolated molecules, 298.15 K)

## C9H12N2Si (±2 kJ/mol)

isomer                      ΔH relative to the lowest isomer listed (kJ/mol)
Nc1ccc(/N=C/C=C\[SiH3])cc1  172.8
C#Cc1ccnc([Si](C)(C)C)n1    155.9
N#Cc1ccc(C[SiH2]CN)cc1      84.5
N#CC[SiH2]Cc1ccc(N)cc1      43.9
C[Si](C)(C)c1ccc(C#N)cn1    0.9
C[Si](C)(C)c1ncccc1C#N      0.0

## C6H14NOP (±0.8 kJ/mol)

isomer                   ΔH relative to the lowest isomer listed (kJ/mol)
CP(C)[C@@H]1N[C@@H]1CCO  8.1
CP(C)[C@@H]1N[C@H]1CCO   0.0

## C6H9NOS (±1.7 kJ/mol)

isomer                   ΔH relative to the lowest isomer listed (kJ/mol)
CN(C)c1ccc(S)o1          27.7
Cc1ccc([S@@](C)=O)[nH]1  5.1
COc1ccc(SC)[nH]1         0.1
CSc1ccc(CN)o1            0.0

## C13H13N2O2P (±3 kJ/mol)

isomer                                    ΔH relative to the lowest isomer listed (kJ/mol)
CP(C)c1ncccc1-c1ccc([N+](=O)[O-])cc1      0.5
Nc1ccc(C[P@@H]c2ccc([N+](=O)[O-])cc2)cc1  0.0

## C7H12ClNO2 (±2 kJ/mol)

isomer                            ΔH relative to the lowest isomer listed (kJ/mol)
O=[N+]([O-])CC[C@@H](CCl)C1CC1    278.8
CO[C@@H](Cl)O[C@@]12CCC[C@@H]1N2  103.9
CC(C)/C=N/OC(=O)CCCl              82.6
C=C[C@@H](OC(=O)CCl)N(C)C         46.9
CC(=O)OCN(C)/C=C/CCl              0.0

## C16H23N5O2 (±1.4 kJ/mol)

isomer                                               ΔH relative to the lowest isomer listed (kJ/mol)
C[C@@H](O[C@H](O)c1ccc(/C=N\c2cnc[nH]2)cc1CN)N(C)C   19.9
C[C@@H](O[C@@H](O)c1ccc(/C=N\c2cnc[nH]2)cc1CN)N(C)C  13.3
C[C@@H](O[C@H](O)c1ccc(/C=N/c2cnc[nH]2)cc1CN)N(C)C   4.3
C[C@@H](O[C@@H](O)c1ccc(/C=N/c2cnc[nH]2)cc1CN)N(C)C  0.0

## C7H8O5 (±0.9 kJ/mol)

isomer                    ΔH relative to the lowest isomer listed (kJ/mol)
COC(=O)/C=C\C(=O)CC(=O)O  8.0
COC(=O)/C=C/C(=O)CC(=O)O  0.0

## C12H22F4N2O4Si (±1.4 kJ/mol)

isomer                                                                          ΔH relative to the lowest isomer listed (kJ/mol)
C[C@@H]1[C@@H]([N+](=O)[O-])N[C@@](C)([Si](C)(C)C)[C@@H](OC(F)(F)F)[C@]1(F)CO   14.3
C[C@@H]1[C@@H]([N+](=O)[O-])N[C@](C)([Si](C)(C)C)[C@@H](OC(F)(F)F)[C@]1(F)CO    9.3
C[C@@H]1[C@@H]([N+](=O)[O-])N[C@@](C)([Si](C)(C)C)[C@@H](OC(F)(F)F)[C@@]1(F)CO  7.4
C[C@@H]1[C@@H]([N+](=O)[O-])N[C@](C)([Si](C)(C)C)[C@@H](OC(F)(F)F)[C@@]1(F)CO   0.0